# Computed bonds broken and formed (gas phase, 298.15 K, bond dissociation enthalpies in kJ/mol, from a machine-learned potential, ±2 kJ/mol)

N#Cc1cccc(CCCN)c1 + hydrogen fluoride, F -> NCCCc1cccc(F)c1 + hydrogen cyanide, C#N: ΔH 74.3 kJ/mol
  broken: C-C in N#Cc1cccc(CCCN)c1 561.7, F-H in hydrogen fluoride, F 570.3
  formed: C-F in NCCCc1cccc(F)c1 529.4, C-H in hydrogen cyanide, C#N 528.3